Conformers (computed, isolated molecules, atoms numbered as in the SMILES, hydrogens last, from a machine-learned potential, ±0.1 kcal/mol)

**N[C@@H]1C[C@@H](Cc2ccccc2)OC1=O**

conformer: shape | ΔE (kcal/mol)
1: H15-N1-C2-C3 61°; C3-C4-C5-C6 52°; C4-C5-C6-C7 79° | 0.00
2: H15-N1-C2-C3 -89°; C3-C4-C5-C6 52°; C4-C5-C6-C7 -98° | 0.28
3: H15-N1-C2-C3 59°; C3-C4-C5-C6 -69°; C4-C5-C6-C7 103° | 1.33
4: H15-N1-C2-C3 169°; C3-C4-C5-C6 -66°; C4-C5-C6-C7 104° | 1.86
5: H15-N1-C2-C3 56°; C3-C4-C5-C6 52°; C4-C5-C6-C7 75° | 2.28

**N[C@@H]1C[C@H](Cc2ccccc2)OC1=O**

1: H15-N1-C2-C3 59°; C3-C4-C5-C6 -54°; C4-C5-C6-C7 101° | 0.00
2: H15-N1-C2-C3 174°; C3-C4-C5-C6 -52°; C4-C5-C6-C7 103° | 0.03
3: H15-N1-C2-C3 60°; C3-C4-C5-C6 67°; C4-C5-C6-C7 79° | 0.29
4: H15-N1-C2-C3 -93°; C3-C4-C5-C6 -50°; C4-C5-C6-C7 104° | 0.77
5: H15-N1-C2-C3 60°; C3-C4-C5-C6 175°; C4-C5-C6-C7 78° | 0.85

**N[C@@H]1C[C@@H](Cl)OC1=O**

1: H9-N1-C2-C3 63° | 0.00
2: H9-N1-C2-C3 -73° | 2.57
3: H9-N1-C2-C3 174° | 3.39
4: H9-N1-C2-C3 -66° | 6.35

**N[C@@H]1C[C@H](Cl)OC1=O**

1: H9-N1-C2-C3 174° | 0.00
2: H9-N1-C2-C3 178° | 0.99
3: H9-N1-C2-C3 -89° | 1.43
4: H9-N1-C2-C3 -73° | 2.30
5: H9-N1-C2-C3 46° | 2.84

**N[C@@H]1C[C@H](F)C(=O)O1**

1: H9-N1-C2-C3 52° | 0.00
2: H9-N1-C2-C3 58° | 0.09
3: H9-N1-C2-C3 4° | 4.22
4: H9-N1-C2-C3 -58° | 4.63